## Conformers, computed (gas phase, atoms numbered as in the SMILES, hydrogens last, ±0.1 kcal/mol)

### OC[C@@H](NC[C@H]1CCCOC1)[C@H](O)Oc1[nH]c(F)nc1Cl

| conformer | shape | energy above the lowest (kcal/mol) |
| --- | --- | --- |
| 1 | H22-O1-C2-C3 -37°; O1-C2-C3-N4 55°; C2-C3-N4-C5 75°; C3-N4-C5-C6 175°; N4-C5-C6-C7 170°; C5 on C6 axial; hydrogen bond O1-H···N4 2.21 Å; hydrogen bond N16-H···O10 1.81 Å | 0.00 |
| 2 | H22-O1-C2-C3 72°; O1-C2-C3-N4 59°; C2-C3-N4-C5 -106°; C3-N4-C5-C6 -78°; N4-C5-C6-C7 165°; C5 on C6 axial; hydrogen bond O13-H···N4 1.82 Å | 2.50 |
| 3 | H22-O1-C2-C3 74°; O1-C2-C3-N4 68°; C2-C3-N4-C5 -90°; C3-N4-C5-C6 -94°; N4-C5-C6-C7 65°; C5 on C6 equatorial; hydrogen bond O13-H···N4 1.93 Å | 2.72 |
| 4 | H22-O1-C2-C3 80°; O1-C2-C3-N4 63°; C2-C3-N4-C5 -87°; C3-N4-C5-C6 -168°; N4-C5-C6-C7 175°; C5 on C6 equatorial; hydrogen bond O13-H···N4 1.92 Å; hydrogen bond N16-H···O13 2.28 Å | 4.75 |

### CS(=O)(=O)c1cccc(CC=O)c1

| conformer | shape | energy above the lowest (kcal/mol) |
| --- | --- | --- |
| 1 | C1-S2-C5-C6 96°; C8-C9-C10-C11 -111°; C9-C10-C11-O12 -7° | 0.00 |
| 2 | C1-S2-C5-C6 88°; C8-C9-C10-C11 73°; C9-C10-C11-O12 -118° | 0.25 |
| 3 | C1-S2-C5-C6 87°; C8-C9-C10-C11 -78°; C9-C10-C11-O12 116° | 0.29 |
| 4 | C1-S2-C5-C6 85°; C8-C9-C10-C11 62°; C9-C10-C11-O12 -8° | 0.69 |
| 5 | C1-S2-C5-C6 94°; C8-C9-C10-C11 105°; C9-C10-C11-O12 130° | 0.85 |

### C=CC/C=N/C[C@@H]1CO1

| conformer | shape | energy above the lowest (kcal/mol) |
| --- | --- | --- |
| 1 | C1-C2-C3-C4 -12°; C2-C3-C4-N5 113°; C4-N5-C6-C7 100°; N5-C6-C7-C8 14° | 0.00 |
| 2 | C1-C2-C3-C4 118°; C2-C3-C4-N5 116°; C4-N5-C6-C7 106°; N5-C6-C7-C8 17° | 0.77 |
| 3 | C1-C2-C3-C4 -116°; C2-C3-C4-N5 -118°; C4-N5-C6-C7 103°; N5-C6-C7-C8 14° | 0.80 |
| 4 | C1-C2-C3-C4 113°; C2-C3-C4-N5 116°; C4-N5-C6-C7 -113°; N5-C6-C7-C8 148° | 0.81 |
| 5 | C1-C2-C3-C4 -120°; C2-C3-C4-N5 111°; C4-N5-C6-C7 91°; N5-C6-C7-C8 14° | 1.26 |

### CC(C)(C)c1n[nH]c(NN)n1

| conformer | shape | energy above the lowest (kcal/mol) |
| --- | --- | --- |
| 1 | C1-C2-C5-N6 -1°; N7-C8-N9-N10 170°; C8-N9-N10-H23 -25° | 0.00 |
| 2 | C1-C2-C5-N6 180°; N7-C8-N9-N10 -25°; C8-N9-N10-H23 147° | 0.22 |
| 3 | C1-C2-C5-N6 2°; N7-C8-N9-N10 30°; C8-N9-N10-H23 -87° | 1.12 |
| 4 | C1-C2-C5-N6 177°; N7-C8-N9-N10 173°; C8-N9-N10-H23 -24° | 1.27 |